# Computed bonds broken and formed (gas phase, 298.15 K, bond dissociation enthalpies in kJ/mol, machine-learned potential, ±3 kJ/mol)

CC(=O)Nc1cc2cccc(F)c2[nH]1 + water (O) → acetic acid (CC(=O)O) + Nc1cc2cccc(F)c2[nH]1
Broken: C-N in CC(=O)Nc1cc2cccc(F)c2[nH]1 319, O-H in water (O) 496
Formed: C-O in acetic acid (CC(=O)O) 457, N-H in Nc1cc2cccc(F)c2[nH]1 337
ΔH = 815 - 794 = 21 kJ/mol

CC(=O)Nc1cc2cccc(OC(C)=O)c2[nH]1 + hydrogen sulfide (S) → CC(=O)Nc1cc2cccc(S)c2[nH]1 + acetic acid (CC(=O)O)
Broken: C-O in CC(=O)Nc1cc2cccc(OC(C)=O)c2[nH]1 420, S-H in hydrogen sulfide (S) 380
Formed: C-S in CC(=O)Nc1cc2cccc(S)c2[nH]1 376, O-H in acetic acid (CC(=O)O) 457
ΔH = 800 - 833 = -33 kJ/mol

CC(=O)Nc1cc2cccc(S(C)(=O)=O)c2[nH]1 + chlorine (ClCl) → hydrogen chloride (Cl) + CC(=O)Nc1cc2cc(Cl)cc(S(C)(=O)=O)c2[nH]1
Broken: H-C in CC(=O)Nc1cc2cccc(S(C)(=O)=O)c2[nH]1 474, Cl-Cl in chlorine (ClCl) 242
Formed: H-Cl in hydrogen chloride (Cl) 431, C-Cl in CC(=O)Nc1cc2cc(Cl)cc(S(C)(=O)=O)c2[nH]1 405
ΔH = 716 - 836 = -120 kJ/mol